# Proton affinities (calculated, gas phase, 298.15 K, ±0.5 kcal/mol)

## CONC(=O)NB(O)O

ion formed: atom; proton affinity (kcal/mol)
CONC(=[OH+])NB(O)O: O; 207.1
CONC(=O)NB(O)[OH2+]: O; 178.4

## CONC(=O)NBr

CONC(=[OH+])NBr: O; 207.4

## CONC(=O)NC(F)(F)F

CONC(=[OH+])NC(F)(F)F: O; 200.8